## Reaction thermochemistry, computed (isolated molecules, 298.15 K, ±0.6 kcal/mol)

| reaction | reaction enthalpy (kcal/mol) | Gibbs energy of reaction (kcal/mol) |
| --- | --- | --- |
| CN(C)CC=CC#N + methane (C) = C=CCN(C)C + acetonitrile (CC#N) | 4.3 | 3.0 |
| CN(C)CC=CC#N + water (O) = CN(C)CC=CC(N)=O | -17.4 | -5.3 |
| CN(C)CC=CC#N + bromine (BrBr) = CN(C)CC(Br)C(Br)C#N | -21.0 | -9.5 |
| CN(C)CC=CC#N + hydrogen chloride (Cl) = CN(C)CC(Cl)CC#N | -13.8 | -3.0 |
| CN(C)CC=CC#N + methane (C) = CC=CC#N + trimethylamine (CN(C)C) | 2.9 | 1.4 |
| CN(C)CC=CC#N + chlorine (ClCl) = CN(C)C(Cl)C=CC#N + hydrogen chloride (Cl) | -33.6 | -33.1 |
| CN(C)CC=CC#N + hydrogen ([H][H]) = CN(C)CCCC#N | -28.9 | -20.2 |
| CN(C)CC=CC#N + hydrogen bromide (Br) = CN(C)CC(Br)CC#N | -15.7 | -4.8 |
| O=C(O)c1ccncc1 + nitric acid (O[N+](=O)[O-]) = O=C(O)c1ccncc1[N+](=O)[O-] + water (O) | -21.1 | -19.6 |
| O=C(O)c1ccncc1 = pyridine (c1ccncc1) + carbon dioxide (O=C=O) | -5.6 | -15.7 |
| O=C(O)c1ccncc1 + chlorine (ClCl) = O=C(O)c1ccncc1Cl + hydrogen chloride (Cl) | -23.6 | -23.0 |
| O=C(O)c1ccncc1 + methane (C) = Cc1ccncc1 + formic acid (O=CO) | 7.6 | 4.9 |
| O=C(O)c1ccncc1 + methanol (CO) = COC(=O)c1ccncc1 + water (O) | -5.2 | -4.0 |
| O=C(O)c1ccncc1 + chlorine (ClCl) = O=C(O)c1ccnc(Cl)c1 + hydrogen chloride (Cl) | -30.1 | -29.5 |
| O=C(O)c1ccncc1 + nitric acid (O[N+](=O)[O-]) = O=C(O)c1ccnc([N+](=O)[O-])c1 + water (O) | -27.4 | -26.0 |
| O=C(O)c1ccncc1 + methylamine (CN) = CNC(=O)c1ccncc1 + water (O) | -6.4 | -5.8 |